Geometry, computed (isolated molecules, Å, at the energy minimum)

32
C8H17N3O4
H 2.18 -0.08 1.84
H 0.10 1.45 -2.47
H -2.68 -1.78 0.85
C 0.07 0.48 -1.99
O -1.05 -1.47 -2.55
C -1.19 -1.49 2.21
H -0.75 -1.39 -0.19
H 0.96 -0.09 -2.22
C 2.39 -0.27 0.78
C 0.92 1.62 0.05
O -1.65 2.41 -0.90
H -0.70 -2.44 1.97
H 1.36 -2.17 0.87
C 1.36 -1.27 0.26
H 3.03 1.76 0.44
C 2.33 1.04 0.01
H 0.85 2.56 -0.50
H -1.12 -1.31 3.28
H 2.64 0.88 -1.02
N -1.07 -0.25 -2.62
H -3.06 -0.73 2.04
C -0.05 -0.69 0.27
N -1.52 1.12 -0.30
O -1.95 0.41 -3.14
H -2.23 2.23 -1.65
N -2.57 -1.59 1.83
H 3.38 -0.71 0.72
H -1.64 1.29 0.69
C -0.14 0.65 -0.49
O -0.45 -0.42 1.61
H 0.65 1.84 1.09
H 1.61 -1.58 -0.76

Structure: NCO[C@@H]1CCCC[C@]1(C[N+](=O)[O-])NO